**Conformers (computed, gas phase, atoms numbered as in the SMILES, hydrogens last, ±0.4 kJ/mol)**

**C[C@H](CCc1cccc(/N=C\[C@@H]2CCCCNC2)c1)c1cnns1**

conformer: shape, ΔE (kJ/mol)
1: C1-C2-C3-C4 63°; C2-C3-C4-C5 178°; C3-C4-C5-C6 -104°; C8-C9-N10-C11 111°; N10-C11-C12-C13 -131°, 0.00
2: C1-C2-C3-C4 177°; C2-C3-C4-C5 -59°; C3-C4-C5-C6 -71°; C8-C9-N10-C11 -94°; N10-C11-C12-C13 -103°, 6.03
3: C1-C2-C3-C4 178°; C2-C3-C4-C5 -58°; C3-C4-C5-C6 -70°; C8-C9-N10-C11 -103°; N10-C11-C12-C13 -149°, 6.64
4: C1-C2-C3-C4 177°; C2-C3-C4-C5 178°; C3-C4-C5-C6 97°; C8-C9-N10-C11 103°; N10-C11-C12-C13 -123°, 9.30
5: C1-C2-C3-C4 62°; C2-C3-C4-C5 178°; C3-C4-C5-C6 83°; C8-C9-N10-C11 84°; N10-C11-C12-C13 -118°, 16.11

**C#CCC(=O)OCF**

1: C2-C3-C4-O5 -5°; C3-C4-O6-C7 176°; C4-O6-C7-F8 -84°, 0.00
2: C2-C3-C4-O5 -120°; C3-C4-O6-C7 178°; C4-O6-C7-F8 -83°, 0.72
3: C2-C3-C4-O5 -135°; C3-C4-O6-C7 -179°; C4-O6-C7-F8 83°, 2.38
4: C2-C3-C4-O5 2°; C3-C4-O6-C7 -179°; C4-O6-C7-F8 179°, 6.77
5: C2-C3-C4-O5 -114°; C3-C4-O6-C7 -179°; C4-O6-C7-F8 -179°, 7.93

**NCNS(=O)(=O)CN**

1: H9-N1-C2-N3 166°; N1-C2-N3-S4 -94°; C2-N3-S4-O5 -148°; N3-S4-C7-N8 -68°; S4-C7-N8-H16 55°; hydrogen bond N8-H···N1 2.23 Å, 0.00
2: H9-N1-C2-N3 160°; N1-C2-N3-S4 94°; C2-N3-S4-O5 176°; N3-S4-C7-N8 70°; S4-C7-N8-H16 -180°; hydrogen bond N1-H···N8 2.27 Å, 2.31
3: H9-N1-C2-N3 -69°; N1-C2-N3-S4 -169°; C2-N3-S4-O5 -152°; N3-S4-C7-N8 65°; S4-C7-N8-H16 -60°, 5.87
4: H9-N1-C2-N3 -164°; N1-C2-N3-S4 -179°; C2-N3-S4-O5 -16°; N3-S4-C7-N8 64°; S4-C7-N8-H16 58°, 6.33
5: H9-N1-C2-N3 -68°; N1-C2-N3-S4 -168°; C2-N3-S4-O5 -147°; N3-S4-C7-N8 -176°; S4-C7-N8-H16 -61°, 7.67

**CO[C@H](O)/C=C/C(=O)C(N)=O**

1: C1-O2-C3-O4 -68°; O2-C3-O4-H16 -65°; O2-C3-C5-C6 0°; C5-C6-C7-O8 1°; C6-C7-C9-N10 -179°, 0.00
2: C1-O2-C3-O4 -66°; O2-C3-O4-H16 -63°; O2-C3-C5-C6 137°; C5-C6-C7-O8 -5°; C6-C7-C9-N10 179°, 0.02
3: C1-O2-C3-O4 -68°; O2-C3-O4-H16 -62°; O2-C3-C5-C6 -128°; C5-C6-C7-O8 3°; C6-C7-C9-N10 179°, 2.68
4: C1-O2-C3-O4 -66°; O2-C3-O4-H16 -69°; O2-C3-C5-C6 -2°; C5-C6-C7-O8 177°; C6-C7-C9-N10 175°, 3.22

**Cc1ccc(CBc2ccc(Cl)cc2)cc1**

1: C4-C5-C6-B7 91°; C5-C6-B7-C8 98°; C6-B7-C8-C9 7°, 0.00
2: C4-C5-C6-B7 -87°; C5-C6-B7-C8 99°; C6-B7-C8-C9 -172°, 0.07
3: C4-C5-C6-B7 -94°; C5-C6-B7-C8 -99°; C6-B7-C8-C9 171°, 0.08
4: C4-C5-C6-B7 -90°; C5-C6-B7-C8 98°; C6-B7-C8-C9 -171°, 0.10
5: C4-C5-C6-B7 -89°; C5-C6-B7-C8 -180°; C6-B7-C8-C9 0°, 5.86

**CC(=O)Cc1cccc(/C=C/C2CC2)c1**

1: C1-C2-C4-C5 -78°; C2-C4-C5-C6 116°; C8-C9-C10-C11 -175°; C10-C11-C12-C13 -89°, 0.00
2: C1-C2-C4-C5 -75°; C2-C4-C5-C6 -71°; C8-C9-C10-C11 165°; C10-C11-C12-C13 -91°, 0.13
3: C1-C2-C4-C5 -65°; C2-C4-C5-C6 117°; C8-C9-C10-C11 172°; C10-C11-C12-C13 17°, 0.53
4: C1-C2-C4-C5 61°; C2-C4-C5-C6 68°; C8-C9-C10-C11 -16°; C10-C11-C12-C13 89°, 1.25
5: C1-C2-C4-C5 -60°; C2-C4-C5-C6 -71°; C8-C9-C10-C11 -20°; C10-C11-C12-C13 65°, 2.84